Vibrations (calculated, isolated molecules, harmonic)

**N#CCCC(=O)O/N=C/C1CCC1, C9H12N2O2**

Frequencies (harmonic, cm-1): 25, 52, 59, 79, 96, 116, 125, 170, 221, 244, 269, 324, 367, 409, 500, 539, 552, 594, 610, 705, 782, 789, 801, 877, 911, 941, 950, 962, 965, 980, 1000, 1042, 1049, 1078, 1121, 1152, 1192, 1198, 1210, 1244, 1258, 1262, 1278, 1284, 1315, 1317, 1352, 1398, 1417, 1460, 1480, 1486, 1494, 1520, 1686, 1824, 2300, 3054, 3068, 3074, 3080, 3081, 3089, 3119, 3121, 3127, 3136, 3138, 3147
Zero-point energy: 126.8 kcal/mol
Entropy at 298.15 K (vibrations below 60 cm^-1 counted as 60): 490.3 J/(mol K)
Rotational constants (GHz): 1.214, 0.342, 0.274

**N#CCCC(=O)O/N=C\C1CCC1, C9H12N2O2**

Frequencies (harmonic, cm-1): 19, 28, 65, 75, 106, 110, 126, 164, 215, 260, 266, 347, 367, 467, 528, 552, 573, 575, 618, 733, 778, 789, 811, 876, 892, 918, 941, 953, 964, 985, 989, 1043, 1061, 1078, 1121, 1153, 1195, 1199, 1216, 1244, 1247, 1261, 1275, 1283, 1308, 1316, 1334, 1367, 1414, 1460, 1480, 1486, 1493, 1519, 1690, 1824, 2300, 3058, 3068, 3075, 3079, 3081, 3090, 3120, 3123, 3135, 3139, 3148, 3161
Zero-point energy: 126.9 kcal/mol
Entropy at 298.15 K (vibrations below 60 cm^-1 counted as 60): 486.3 J/(mol K)
Rotational constants (GHz): 2.450, 0.283, 0.261

**CN(C[C@@H](O)P(C)C)Cn1cc(O)cn1, C9H18N3O2P**

Frequencies (harmonic, cm-1): 21, 29, 56, 69, 79, 102, 134, 172, 182, 196, 202, 218, 233, 247, 252, 270, 304, 343, 399, 410, 415, 470, 500, 534, 563, 624, 654, 684, 695, 730, 759, 767, 787, 827, 830, 853, 894, 908, 914, 973, 985, 1009, 1036, 1056, 1069, 1117, 1138, 1158, 1163, 1194, 1212, 1256, 1271, 1310, 1323, 1325, 1334, 1339, 1373, 1388, 1392, 1413, 1418, 1448, 1459, 1465, 1472, 1474, 1478, 1486, 1496, 1502, 1505, 1521, 1648, 2972, 2992, 3009, 3035, 3036, 3075, 3087, 3097, 3124, 3124, 3131, 3132, 3133, 3143, 3244, 3275, 3695, 3862
Zero-point energy: 174.0 kcal/mol
Entropy at 298.15 K (vibrations below 60 cm^-1 counted as 60): 558.1 J/(mol K)
Rotational constants (GHz): 1.172, 0.227, 0.212

**CP(C)C[C@@](C)(C/C=N/c1cn[nH]n1)[C@@H]1CCCCCN1CO, C16H30N5OP**

Frequencies (harmonic, cm-1): 18, 24, 32, 35, 41, 54, 74, 85, 94, 106, 145, 151, 184, 201, 212, 225, 234, 238, 251, 258, 266, 276, 287, 292, 302, 322, 332, 348, 360, 371, 392, 441, 454, 460, 489, 521, 527, 545, 577, 619, 685, 716, 718, 723, 737, 742, 771, 793, 803, 820, 832, 854, 867, 869, 883, 909, 918, 924, 944, 966, 974, 983, 988, 992, 1001, 1020, 1037, 1040, 1063, 1074, 1085, 1090, 1117, 1128, 1139, 1153, 1161, 1193, 1208, 1211, 1224, 1236, 1252, 1256, 1262, 1269, 1290, 1297, 1314, 1316, 1327, 1332, 1348, 1354, 1357, 1377, 1384, 1385, 1389, 1399, 1402, 1407, 1411, 1414, 1423, 1456, 1459, 1468, 1470, 1477, 1483, 1484, 1486, 1489, 1493, 1500, 1505, 1507, 1513, 1514, 1535, 1552, 1693, 2987, 3002, 3008, 3011, 3012, 3016, 3019, 3021, 3033, 3033, 3040, 3049, 3061, 3063, 3067, 3069, 3072, 3076, 3095, 3099, 3107, 3108, 3108, 3112, 3116, 3125, 3127, 3286, 3679, 3811
Zero-point energy: 290.1 kcal/mol
Entropy at 298.15 K (vibrations below 60 cm^-1 counted as 60): 700.4 J/(mol K)
Rotational constants (GHz): 0.241, 0.176, 0.122

**CP(C)C[C@@](C)(C/C=N\c1cn[nH]n1)[C@@H]1CCCCCN1CO, C16H30N5OP**

Frequencies (harmonic, cm-1): 20, 24, 50, 57, 68, 77, 90, 108, 121, 129, 143, 162, 185, 187, 194, 209, 226, 232, 246, 252, 268, 286, 292, 301, 315, 321, 355, 367, 382, 401, 426, 439, 484, 512, 522, 541, 561, 572, 627, 637, 691, 704, 712, 726, 727, 754, 771, 800, 806, 810, 828, 840, 864, 869, 883, 898, 907, 919, 947, 964, 967, 976, 982, 984, 1000, 1018, 1029, 1034, 1051, 1057, 1080, 1101, 1121, 1130, 1149, 1154, 1168, 1183, 1200, 1218, 1227, 1245, 1248, 1260, 1270, 1277, 1294, 1302, 1313, 1314, 1325, 1332, 1342, 1354, 1364, 1373, 1388, 1392, 1395, 1405, 1410, 1411, 1421, 1431, 1435, 1453, 1464, 1469, 1474, 1477, 1480, 1484, 1488, 1491, 1497, 1500, 1502, 1504, 1510, 1520, 1533, 1552, 1698, 3000, 3002, 3007, 3010, 3019, 3022, 3023, 3026, 3027, 3029, 3033, 3046, 3062, 3067, 3075, 3086, 3091, 3099, 3102, 3104, 3108, 3111, 3115, 3123, 3124, 3126, 3140, 3287, 3652, 3661
Zero-point energy: 290.8 kcal/mol
Entropy at 298.15 K (vibrations below 60 cm^-1 counted as 60): 684.8 J/(mol K)
Rotational constants (GHz): 0.292, 0.204, 0.148

**CP(C)C[C@@](C)(C/C=N\c1cn[nH]n1)[C@H]1CCCCCN1CO, C16H30N5OP**

Frequencies (harmonic, cm-1): 31, 34, 48, 52, 58, 63, 88, 115, 128, 144, 175, 186, 189, 204, 216, 224, 240, 252, 264, 269, 279, 279, 294, 305, 317, 323, 356, 364, 377, 397, 437, 480, 490, 495, 513, 533, 552, 602, 617, 643, 682, 693, 710, 718, 733, 746, 758, 788, 800, 824, 833, 845, 853, 869, 872, 893, 917, 927, 948, 967, 973, 982, 985, 991, 998, 1014, 1024, 1049, 1064, 1072, 1096, 1102, 1118, 1129, 1142, 1153, 1163, 1182, 1198, 1209, 1222, 1239, 1247, 1250, 1262, 1276, 1294, 1310, 1316, 1322, 1330, 1333, 1341, 1345, 1354, 1375, 1388, 1391, 1398, 1402, 1406, 1410, 1420, 1429, 1441, 1456, 1459, 1463, 1466, 1472, 1478, 1480, 1486, 1488, 1494, 1494, 1502, 1503, 1515, 1520, 1543, 1553, 1684, 2980, 2992, 3009, 3012, 3014, 3018, 3019, 3022, 3032, 3034, 3038, 3047, 3056, 3059, 3064, 3068, 3082, 3098, 3099, 3102, 3106, 3108, 3109, 3121, 3126, 3127, 3150, 3280, 3687, 3695
Zero-point energy: 291.0 kcal/mol
Entropy at 298.15 K (vibrations below 60 cm^-1 counted as 60): 678.8 J/(mol K)
Rotational constants (GHz): 0.266, 0.213, 0.146